# Vibrations (computed, gas phase, harmonic)

## CSc1cccc(C(=O)NCC(C)C)c1, C12H17NOS

Harmonic vibrations (cm^-1): 23, 35, 49, 56, 78, 115, 148, 176, 200, 221, 251, 252, 259, 283, 318, 356, 369, 408, 416, 432, 456, 479, 511, 580, 665, 694, 729, 751, 758, 813, 832, 850, 909, 924, 933, 947, 962, 976, 983, 990, 993, 1013, 1070, 1113, 1124, 1158, 1184, 1188, 1193, 1208, 1277, 1299, 1318, 1338, 1345, 1362, 1380, 1404, 1410, 1427, 1450, 1477, 1482, 1492, 1493, 1499, 1507, 1511, 1517, 1564, 1622, 1637, 1729, 3004, 3030, 3036, 3044, 3048, 3102, 3111, 3114, 3116, 3118, 3140, 3151, 3178, 3186, 3204, 3223, 3651
Zero-point energy: 7.341 eV
Entropy at 298.15 K (vibrations below 60 cm^-1 counted as 60): 538.2 J/(mol K)
Rotational constants (GHz): 1.111, 0.230, 0.204

## CCOc1cc(C[C@H](O)NO)c(/N=C\C2CCCC2)cn1, C15H23N3O3

Harmonic vibrations (cm^-1): 19, 30, 39, 45, 59, 75, 83, 99, 114, 122, 152, 165, 196, 218, 240, 248, 265, 312, 319, 336, 353, 374, 396, 424, 449, 467, 497, 509, 532, 562, 608, 612, 628, 698, 716, 735, 758, 779, 796, 819, 823, 866, 871, 885, 895, 905, 917, 923, 926, 940, 962, 963, 985, 998, 1025, 1043, 1070, 1078, 1093, 1097, 1101, 1141, 1151, 1165, 1188, 1201, 1204, 1212, 1231, 1239, 1277, 1278, 1289, 1302, 1302, 1306, 1315, 1330, 1335, 1342, 1343, 1352, 1369, 1380, 1390, 1410, 1421, 1432, 1446, 1454, 1487, 1494, 1494, 1495, 1500, 1507, 1518, 1522, 1531, 1563, 1604, 1652, 1696, 3026, 3044, 3045, 3049, 3051, 3055, 3060, 3073, 3074, 3084, 3096, 3098, 3105, 3107, 3119, 3128, 3132, 3138, 3167, 3200, 3505, 3544, 3779
Zero-point energy: 10.276 eV
Entropy at 298.15 K (vibrations below 60 cm^-1 counted as 60): 629.1 J/(mol K)
Rotational constants (GHz): 0.308, 0.212, 0.137

## CCC[C@H](Br)CC(C)=O, C7H13BrO

Harmonic vibrations (cm^-1): 42, 67, 79, 90, 107, 146, 172, 227, 247, 279, 314, 417, 470, 485, 555, 664, 756, 815, 844, 890, 920, 961, 994, 1052, 1079, 1093, 1139, 1151, 1178, 1223, 1235, 1288, 1310, 1341, 1358, 1386, 1401, 1418, 1420, 1457, 1474, 1477, 1486, 1501, 1509, 1516, 1773, 3022, 3035, 3038, 3038, 3045, 3065, 3080, 3086, 3111, 3115, 3118, 3125, 3165
Zero-point energy: 5.136 eV
Entropy at 298.15 K (vibrations below 60 cm^-1 counted as 60): 456.6 J/(mol K)
Rotational constants (GHz): 1.102, 0.705, 0.460